Computed conformers (gas phase, atoms numbered as in the SMILES, hydrogens last, machine-learned potential, ±0.1 kcal/mol)

C#C[C@H]1C[C@](C)(Cc2cc(C)ccc2CC)N[C@H](N)[C@@H](N)[C@@H]1CC:

conformer	shape	relative energy (kcal/mol)
1	C4-C5-C7-C8 60°; C5-C7-C8-C9 -83°; C13-C14-C15-C16 -93°; N17-C18-N19-H47 68°; C18-C20-N21-H50 76°	0.00
2	C4-C5-C7-C8 61°; C5-C7-C8-C9 -86°; C13-C14-C15-C16 60°; N17-C18-N19-H47 -50°; C18-C20-N21-H50 75°	1.94
3	C4-C5-C7-C8 77°; C5-C7-C8-C9 86°; C13-C14-C15-C16 -54°; N17-C18-N19-H47 -171°; C18-C20-N21-H50 -155°	2.03
4	C4-C5-C7-C8 -54°; C5-C7-C8-C9 -77°; C13-C14-C15-C16 0°; N17-C18-N19-H47 67°; C18-C20-N21-H50 -91°	2.90
5	C4-C5-C7-C8 65°; C5-C7-C8-C9 -1°; C13-C14-C15-C16 -91°; N17-C18-N19-H47 -50°; C18-C20-N21-H50 -48°	5.39

C#C[C@H]1C[C@](C)(Cc2cc(C)ccc2CC)N[C@@H](N)[C@H](N)[C@@H]1CC:

conformer	shape	relative energy (kcal/mol)
1	C4-C5-C7-C8 162°; C5-C7-C8-C9 50°; C13-C14-C15-C16 -97°; N17-C18-N19-H47 -163°; C18-C20-N21-H50 -173°	0.00
2	C4-C5-C7-C8 61°; C5-C7-C8-C9 -82°; C13-C14-C15-C16 -93°; N17-C18-N19-H47 -158°; C18-C20-N21-H50 -178°	0.38
3	C4-C5-C7-C8 172°; C5-C7-C8-C9 -79°; C13-C14-C15-C16 -89°; N17-C18-N19-H47 -54°; C18-C20-N21-H50 163°	0.49
4	C4-C5-C7-C8 167°; C5-C7-C8-C9 -83°; C13-C14-C15-C16 -89°; N17-C18-N19-H47 174°; C18-C20-N21-H50 -77°	1.47
5	C4-C5-C7-C8 60°; C5-C7-C8-C9 -82°; C13-C14-C15-C16 -92°; N17-C18-N19-H47 -61°; C18-C20-N21-H50 58°	1.49

C#C[C@H]1C[C@](C)(Cc2cc(C)ccc2CC)N[C@@H](N)[C@@H](N)[C@H]1CC:

conformer	shape	relative energy (kcal/mol)
1	C4-C5-C7-C8 163°; C5-C7-C8-C9 74°; C13-C14-C15-C16 -2°; N17-C18-N19-H47 -49°; C18-C20-N21-H50 -40°	0.00
2	C4-C5-C7-C8 58°; C5-C7-C8-C9 -85°; C13-C14-C15-C16 -90°; N17-C18-N19-H47 -71°; C18-C20-N21-H50 -51°	0.67
3	C4-C5-C7-C8 172°; C5-C7-C8-C9 77°; C13-C14-C15-C16 -3°; N17-C18-N19-H47 160°; C18-C20-N21-H50 153°; hydrogen bond N17-H···N21 2.24 Å	1.78
4	C4-C5-C7-C8 174°; C5-C7-C8-C9 82°; C13-C14-C15-C16 -59°; N17-C18-N19-H47 -178°; C18-C20-N21-H50 -103°; hydrogen bond N21-H···N17 2.14 Å	2.30
5	C4-C5-C7-C8 -175°; C5-C7-C8-C9 85°; C13-C14-C15-C16 -57°; N17-C18-N19-H47 -72°; C18-C20-N21-H50 -68°	3.94

CO/C(=N\O)n1ncc(C#N)c1C(=O)Nc1cnnnc1C(=O)O:

conformer	shape	relative energy (kcal/mol)
1	C1-O2-C3-N4 40°; C3-N4-O5-H28 179°; O2-C3-N6-N7 -126°; C9-C12-C13-O14 -142°; C12-C13-N15-C16 -175°; hydrogen bond N15-H···O23 1.87 Å; hydrogen bond O24-H···N20 1.98 Å	0.00
2	C1-O2-C3-N4 -38°; C3-N4-O5-H28 -179°; O2-C3-N6-N7 -54°; C9-C12-C13-O14 132°; C12-C13-N15-C16 173°; hydrogen bond N15-H···O23 1.87 Å; hydrogen bond O24-H···N20 1.98 Å	0.24
3	C1-O2-C3-N4 95°; C3-N4-O5-H28 8°; O2-C3-N6-N7 51°; C9-C12-C13-O14 -129°; C12-C13-N15-C16 -175°; hydrogen bond N15-H···O23 1.86 Å; hydrogen bond O24-H···N20 1.98 Å	3.56
4	C1-O2-C3-N4 -40°; C3-N4-O5-H28 -179°; O2-C3-N6-N7 127°; C9-C12-C13-O14 141°; C12-C13-N15-C16 174°; hydrogen bond N15-H···O23 1.85 Å	3.84

C/N=C(/C=O)CC(N)=O:

conformer	shape	relative energy (kcal/mol)
1	N2-C3-C4-O5 171°; N2-C3-C6-C7 -89°; C3-C6-C7-N8 -80°; C6-C7-N8-H16 7°; hydrogen bond N8-H···O5 2.22 Å	0.00
2	N2-C3-C4-O5 172°; N2-C3-C6-C7 -90°; C3-C6-C7-N8 -81°; C6-C7-N8-H16 173°; hydrogen bond N8-H···O5 2.24 Å	0.01
3	N2-C3-C4-O5 172°; N2-C3-C6-C7 -90°; C3-C6-C7-N8 -81°; C6-C7-N8-H16 173°; hydrogen bond N8-H···O5 2.21 Å	0.03

C/N=C(\C=O)CC(N)=O:

conformer	shape	relative energy (kcal/mol)
1	N2-C3-C4-O5 143°; N2-C3-C6-C7 118°; C3-C6-C7-N8 -179°; C6-C7-N8-H16 -7°	0.00
2	N2-C3-C4-O5 -179°; N2-C3-C6-C7 -100°; C3-C6-C7-N8 -78°; C6-C7-N8-H16 176°; hydrogen bond N8-H···O5 2.14 Å	0.61
3	N2-C3-C4-O5 -18°; N2-C3-C6-C7 117°; C3-C6-C7-N8 -146°; C6-C7-N8-H16 177°	0.98